Conformers, computed (gas phase, atoms numbered as in the SMILES, hydrogens last, ±0.4 kJ/mol)

CS(=O)(=O)[C@@]1(S)C[C@@H]2NC[C@H]2[C@@](CO)(Sc2cn[nH]c2)N1:

{"conformer": "1", "shape": "C1-S2-C5-S6 -50°; S2-C5-S6-H25 -55°; C11-C12-C13-O14 -57°; C12-C13-O14-H35 -49°; C11-C12-S15-C16 177°; hydrogen bond O14-H···N21 2.29 Å", "delta_e_kj_per_mol": 0.0}
{"conformer": "2", "shape": "C1-S2-C5-S6 -46°; S2-C5-S6-H25 -55°; C11-C12-C13-O14 -47°; C12-C13-O14-H35 -59°; C11-C12-S15-C16 65°", "delta_e_kj_per_mol": 0.6}
{"conformer": "3", "shape": "C1-S2-C5-S6 -168°; S2-C5-S6-H25 49°; C11-C12-C13-O14 70°; C12-C13-O14-H35 -64°; C11-C12-S15-C16 -175°", "delta_e_kj_per_mol": 5.2}
{"conformer": "4", "shape": "C1-S2-C5-S6 54°; S2-C5-S6-H25 70°; C11-C12-C13-O14 -173°; C12-C13-O14-H35 49°; C11-C12-S15-C16 148°; hydrogen bond N21-H···O4 2.28 Å", "delta_e_kj_per_mol": 5.8}
{"conformer": "5", "shape": "C1-S2-C5-S6 54°; S2-C5-S6-H25 68°; C11-C12-C13-O14 -174°; C12-C13-O14-H35 44°; C11-C12-S15-C16 -88°; hydrogen bond N21-H···O4 2.28 Å", "delta_e_kj_per_mol": 9.3}

CS(=O)(=O)[C@@]1(S)C[C@@H]2NC[C@H]2[C@](CO)(Sc2cn[nH]c2)N1:

{"conformer": "1", "shape": "C1-S2-C5-S6 -48°; S2-C5-S6-H25 -59°; C11-C12-C13-O14 -67°; C12-C13-O14-H35 -40°; C11-C12-S15-C16 -172°", "delta_e_kj_per_mol": 0.0}
{"conformer": "2", "shape": "C1-S2-C5-S6 66°; S2-C5-S6-H25 45°; C11-C12-C13-O14 169°; C12-C13-O14-H35 177°; C11-C12-S15-C16 -48°", "delta_e_kj_per_mol": 3.7}
{"conformer": "3", "shape": "C1-S2-C5-S6 65°; S2-C5-S6-H25 45°; C11-C12-C13-O14 -60°; C12-C13-O14-H35 -54°; C11-C12-S15-C16 -42°", "delta_e_kj_per_mol": 6.4}
{"conformer": "4", "shape": "C1-S2-C5-S6 70°; S2-C5-S6-H25 58°; C11-C12-C13-O14 177°; C12-C13-O14-H35 55°; C11-C12-S15-C16 41°", "delta_e_kj_per_mol": 12.8}
{"conformer": "5", "shape": "C1-S2-C5-S6 67°; S2-C5-S6-H25 43°; C11-C12-C13-O14 168°; C12-C13-O14-H35 68°; C11-C12-S15-C16 -58°", "delta_e_kj_per_mol": 15.0}

CS(=O)(=O)[C@@]1([N+](=O)[O-])CCCC[C@@H]1S(=O)(=O)CNO:

{"conformer": "1", "shape": "C1-S2-C5-N6 19°; S2-C5-N6-O7 -136°; C12-C13-S14-O15 -130°; C13-S14-C17-N18 -16°; S14-C17-N18-O19 -50°; S2 on C5 equatorial; N6 on C5 axial; S14 on C13 equatorial; hydrogen bond N18-H···O3 2.17 Å", "delta_e_kj_per_mol": 0.0}
{"conformer": "2", "shape": "C1-S2-C5-N6 20°; S2-C5-N6-O7 50°; C12-C13-S14-O15 -140°; C13-S14-C17-N18 80°; S14-C17-N18-O19 163°; S2 on C5 equatorial; N6 on C5 axial; S14 on C13 equatorial", "delta_e_kj_per_mol": 12.4}
{"conformer": "3", "shape": "C1-S2-C5-N6 25°; S2-C5-N6-O7 58°; C12-C13-S14-O15 74°; C13-S14-C17-N18 144°; S14-C17-N18-O19 66°; S2 on C5 equatorial; N6 on C5 axial; S14 on C13 equatorial", "delta_e_kj_per_mol": 13.6}
{"conformer": "4", "shape": "C1-S2-C5-N6 -90°; S2-C5-N6-O7 68°; C12-C13-S14-O15 -157°; C13-S14-C17-N18 49°; S14-C17-N18-O19 80°; S2 on C5 equatorial; N6 on C5 axial; S14 on C13 equatorial; hydrogen bond O19-H···O4 1.95 Å", "delta_e_kj_per_mol": 14.1}
{"conformer": "5", "shape": "C1-S2-C5-N6 -75°; S2-C5-N6-O7 -149°; C12-C13-S14-O15 -138°; C13-S14-C17-N18 60°; S14-C17-N18-O19 -101°; S2 on C5 equatorial; N6 on C5 axial; S14 on C13 equatorial; hydrogen bond O19-H···O4 1.89 Å", "delta_e_kj_per_mol": 18.5}

CS(=O)(=O)[C@@]1([N+](=O)[O-])CCCC[C@H]1S(=O)(=O)CNO:

{"conformer": "1", "shape": "C1-S2-C5-N6 -47°; S2-C5-N6-O7 -85°; C12-C13-S14-O15 87°; C13-S14-C17-N18 59°; S14-C17-N18-O19 91°; S2 on C5 equatorial; N6 on C5 axial; S14 on C13 axial", "delta_e_kj_per_mol": 0.0}
{"conformer": "2", "shape": "C1-S2-C5-N6 -45°; S2-C5-N6-O7 92°; C12-C13-S14-O15 -44°; C13-S14-C17-N18 174°; S14-C17-N18-O19 76°; S2 on C5 equatorial; N6 on C5 axial; S14 on C13 axial; hydrogen bond O19-H···O16 2.09 Å", "delta_e_kj_per_mol": 10.6}
{"conformer": "3", "shape": "C1-S2-C5-N6 50°; S2-C5-N6-O7 -173°; C12-C13-S14-O15 34°; C13-S14-C17-N18 163°; S14-C17-N18-O19 -74°; S2 on C5 axial; N6 on C5 equatorial; S14 on C13 equatorial; hydrogen bond O19-H···O15 2.00 Å", "delta_e_kj_per_mol": 14.4}
{"conformer": "4", "shape": "C1-S2-C5-N6 -74°; S2-C5-N6-O7 53°; C12-C13-S14-O15 55°; C13-S14-C17-N18 178°; S14-C17-N18-O19 -73°; S2 on C5 axial; N6 on C5 equatorial; S14 on C13 equatorial; hydrogen bond O19-H···O16 2.03 Å", "delta_e_kj_per_mol": 23.4}
{"conformer": "5", "shape": "C1-S2-C5-N6 -71°; S2-C5-N6-O7 -162°; C12-C13-S14-O15 167°; C13-S14-C17-N18 -77°; S14-C17-N18-O19 -166°; S2 on C5 axial; N6 on C5 equatorial; S14 on C13 equatorial", "delta_e_kj_per_mol": 24.6}

CS(=O)(=O)[C@@]1([N+](=O)[O-])CNCS1:

{"conformer": "1", "shape": "C1-S2-C5-N6 75°; S2-C5-N6-O7 -63°", "delta_e_kj_per_mol": 0.0}
{"conformer": "2", "shape": "C1-S2-C5-N6 73°; S2-C5-N6-O7 132°", "delta_e_kj_per_mol": 1.6}
{"conformer": "3", "shape": "C1-S2-C5-N6 -48°; S2-C5-N6-O7 86°", "delta_e_kj_per_mol": 12.6}
{"conformer": "4", "shape": "C1-S2-C5-N6 -63°; S2-C5-N6-O7 79°", "delta_e_kj_per_mol": 17.6}
{"conformer": "5", "shape": "C1-S2-C5-N6 163°; S2-C5-N6-O7 -91°", "delta_e_kj_per_mol": 28.3}

CS(=O)(=O)[C@@]12[C@H](C(F)F)[C@@H](NO)[C@@H]1C[C@@H](F)C[C@]2(Cl)C(F)F:

{"conformer": "1", "shape": "C1-S2-C5-C6 -147°; C5-C6-C7-F8 -69°; C6-C10-N11-O12 -178°; C10-N11-O12-H30 -131°; C17-C18-C20-F21 48°", "delta_e_kj_per_mol": 0.0}
{"conformer": "2", "shape": "C1-S2-C5-C6 -146°; C5-C6-C7-F8 173°; C6-C10-N11-O12 -94°; C10-N11-O12-H30 106°; C17-C18-C20-F21 48°", "delta_e_kj_per_mol": 7.9}
{"conformer": "3", "shape": "C1-S2-C5-C6 -147°; C5-C6-C7-F8 178°; C6-C10-N11-O12 56°; C10-N11-O12-H30 -53°; C17-C18-C20-F21 49°", "delta_e_kj_per_mol": 8.4}
{"conformer": "4", "shape": "C1-S2-C5-C6 178°; C5-C6-C7-F8 61°; C6-C10-N11-O12 -61°; C10-N11-O12-H30 -128°; C17-C18-C20-F21 45°", "delta_e_kj_per_mol": 9.8}
{"conformer": "5", "shape": "C1-S2-C5-C6 -140°; C5-C6-C7-F8 179°; C6-C10-N11-O12 66°; C10-N11-O12-H30 -119°; C17-C18-C20-F21 -49°", "delta_e_kj_per_mol": 11.0}